## Calculated torsional profiles of Nc1ccc(C2=CCCS2(=O)=O)cc1 (isolated molecules, the rest relaxed at each angle, atoms numbered as in the SMILES, hydrogens last, ±0.004 eV)

C4-C5-C6-C7 angle (degrees)  relative energy (eV)
0                            0.020
30                           0.005
60                           0.044
90                           0.087
120                          0.036
150                          0.000
180                          0.019
210                          0.000
240                          0.036
270                          0.087
300                          0.044
330                          0.005